# Reaction energies (calculated, isolated molecules, 298.15 K, ±0.7 kcal/mol)

reaction	type	ΔH (kcal/mol)	Gibbs energy of reaction (kcal/mol)
NCc1cnc(C=O)nc1 + CO (methanol) → COC(O)c1ncc(CN)cn1	addition of methanol to the carbonyl group	-14.5	-1.7
NC(=O)c1ccc2ccc([N+](=O)[O-])cc2n1 + O[N+](=O)[O-] (nitric acid) → NC(=O)c1cc([N+](=O)[O-])c2ccc([N+](=O)[O-])cc2n1 + O (water)	nitration of the aromatic ring with nitric acid	-22.7	-21.4
COCNC(=O)CC(C)C + C (methane) → CC (ethane) + CCCC(=O)NCOC	exchange of groups with methane	3.2	1.8
OCCC=CB(O)O + Cl (hydrogen chloride) → OCCC(Cl)CB(O)O	addition of hydrogen chloride to the C=C bond	-14.0	-2.8
CSC(=O)CC(C)C + C (methane) → CCC(C)C + CSC=O	exchange of groups with methane	10.9	8.9
CC(=O)NC1CC=CCC1 + BrBr (bromine) → CC(=O)NC1CCC(Br)C(Br)C1	addition of bromine to the C=C bond	-30.3	-18.5
CC1C(O)CCSCCC1CNc1ncc[nH]1 + O[N+](=O)[O-] (nitric acid) → CC1C(O)CCSCCC1CNc1ncc([N+](=O)[O-])[nH]1 + O (water)	nitration of the aromatic ring with nitric acid	-28.2	-26.2